## Conformers (computed, isolated molecules, atoms numbered as in the SMILES, hydrogens last, from a machine-learned potential, ±0.1 kcal/mol)

### CSCNS(=O)(=O)CC1CC1

conformer: shape | relative energy (kcal/mol)
- 1: C1-S2-C3-N4 66°; S2-C3-N4-S5 -153°; C3-N4-S5-O6 44°; N4-S5-C8-C9 -65°; S5-C8-C9-C10 87° | 0.00
- 2: C1-S2-C3-N4 -67°; S2-C3-N4-S5 175°; C3-N4-S5-O6 143°; N4-S5-C8-C9 53°; S5-C8-C9-C10 75° | 0.83
- 3: C1-S2-C3-N4 67°; S2-C3-N4-S5 -173°; C3-N4-S5-O6 -148°; N4-S5-C8-C9 61°; S5-C8-C9-C10 150° | 1.34
- 4: C1-S2-C3-N4 -66°; S2-C3-N4-S5 174°; C3-N4-S5-O6 147°; N4-S5-C8-C9 -179°; S5-C8-C9-C10 -152° | 1.66

### CN(C)c1cccc(C(=O)NCS)c1

- 1: C1-N2-C4-C5 164°; C7-C8-C9-O10 -159°; C8-C9-N11-C12 173°; C9-N11-C12-S13 -74°; N11-C12-S13-H27 69° | 0.00
- 2: C1-N2-C4-C5 18°; C7-C8-C9-O10 -156°; C8-C9-N11-C12 -174°; C9-N11-C12-S13 76°; N11-C12-S13-H27 -68° | 0.56
- 3: C1-N2-C4-C5 -163°; C7-C8-C9-O10 -24°; C8-C9-N11-C12 -173°; C9-N11-C12-S13 74°; N11-C12-S13-H27 -70° | 0.80
- 4: C1-N2-C4-C5 17°; C7-C8-C9-O10 -25°; C8-C9-N11-C12 -173°; C9-N11-C12-S13 74°; N11-C12-S13-H27 -68° | 0.80

### C=C(C)[C@H](C#N)CNC(C)=O

- 1: C1-C2-C4-C5 12°; C2-C4-C7-N8 63°; C4-C7-N8-C9 -97°; C7-N8-C9-C10 171° | 0.00
- 2: C1-C2-C4-C5 -132°; C2-C4-C7-N8 -178°; C4-C7-N8-C9 74°; C7-N8-C9-C10 -174° | 0.76
- 3: C1-C2-C4-C5 122°; C2-C4-C7-N8 -178°; C4-C7-N8-C9 74°; C7-N8-C9-C10 -175° | 1.42
- 4: C1-C2-C4-C5 -128°; C2-C4-C7-N8 -55°; C4-C7-N8-C9 -68°; C7-N8-C9-C10 174° | 1.46
- 5: C1-C2-C4-C5 -129°; C2-C4-C7-N8 -62°; C4-C7-N8-C9 99°; C7-N8-C9-C10 -179° | 1.80

### FC(F)(F)c1ccc2cc(C3CC3)oc2c1

- 1: F1-C2-C5-C6 -82°; C9-C10-C11-C12 -15° | 0.00
- 2: F1-C2-C5-C6 -87°; C9-C10-C11-C12 -35° | 0.60